Calculated conformers of C=C[C@H]1CC[C@]2(C)OC[C@@H]3[C@@H](CC[C@H]3Br)[C@H]12 (isolated molecules, atoms numbered as in the SMILES, hydrogens last, from a machine-learned potential, ±0.004 eV):

conformer	shape	ΔE (eV)
1	C1-C2-C3-C4 128°; C5 on C6 equatorial; C7 on C6 axial; C14 on C10 equatorial; C12 on C11 axial; C3 on C16 axial	0.000
2	C1-C2-C3-C4 119°	0.032
3	C1-C2-C3-C4 -123°; C5 on C6 equatorial; C7 on C6 axial; C14 on C10 equatorial; C12 on C11 axial; C3 on C16 axial	0.053
4	C1-C2-C3-C4 -1°; C5 on C6 equatorial; C7 on C6 axial; C14 on C10 equatorial; C12 on C11 axial; C3 on C16 axial	0.071
5	C1-C2-C3-C4 7°	0.079